Deprotonation enthalpies (calculated, isolated molecules, 298.15 K, machine-learned potential, ±0.5 kcal/mol)

CCNC(=O)NCC

ion formed	atom	deprotonation enthalpy (kcal/mol)
CC[N-]C(=O)NCC	N	361.1

C#CC1CCC(SC)CC1

ion formed	atom	deprotonation enthalpy (kcal/mol)
[C-]#CC1CCC(SC)CC1	C	375.0

COCNc1cccc(-c2ccccc2)c1

ion formed	atom	deprotonation enthalpy (kcal/mol)
COC[N-]c1cccc(-c2ccccc2)c1	N	357.8

CC(=O)NCC(C)CF

ion formed	atom	deprotonation enthalpy (kcal/mol)
CC(=O)[N-]CC(C)CF	N	354.9
[CH2-]C(=O)NCC(C)CF	C	372.2

O=c1cc(CCO)cc[nH]1

ion formed	atom	deprotonation enthalpy (kcal/mol)
O=c1cc(CCO)cc[n-]1	N	343.3
O=c1cc(CC[O-])cc[nH]1	O	364.4

O=C(O)C1CCC(Br)CC1

ion formed	atom	deprotonation enthalpy (kcal/mol)
O=C([O-])C1CCC(Br)CC1	O	338.9
O=C(O)[C-]1CCC(Br)CC1	C	361.3